Conformers (calculated, gas phase, atoms numbered as in the SMILES, hydrogens last, machine-learned potential, ±0.4 kJ/mol)

CCOc1cc(CNc2ccc3sccc3c2)cc2onnc12

| conformer | shape | relative energy (kJ/mol) |
| --- | --- | --- |
| 1 | C1-C2-O3-C4 -179°; C2-O3-C4-C5 -2°; C5-C6-C7-N8 -55°; C6-C7-N8-C9 -175°; C7-N8-C9-C10 165° | 0.0 |
| 2 | C1-C2-O3-C4 179°; C2-O3-C4-C5 -177°; C5-C6-C7-N8 -54°; C6-C7-N8-C9 -174°; C7-N8-C9-C10 166° | 1.9 |
| 3 | C1-C2-O3-C4 -75°; C2-O3-C4-C5 170°; C5-C6-C7-N8 161°; C6-C7-N8-C9 -63°; C7-N8-C9-C10 169° | 2.2 |
| 4 | C1-C2-O3-C4 179°; C2-O3-C4-C5 -179°; C5-C6-C7-N8 128°; C6-C7-N8-C9 -177°; C7-N8-C9-C10 166° | 2.3 |

C[Si](C)(C)c1nnc(C(=O)C(F)(F)F)o1

| conformer | shape | relative energy (kJ/mol) |
| --- | --- | --- |
| 1 | C1-Si2-C5-N6 -113°; N7-C8-C9-O10 -180°; C8-C9-C11-F12 61° | 0.0 |
| 2 | C1-Si2-C5-N6 -117°; N7-C8-C9-O10 0°; C8-C9-C11-F12 -60° | 6.9 |